Tautomeric equilibria, computed (gas phase, 298.15 K, machine-learned potential, ±1 kJ/mol)

tautomer A	tautomer B	ΔH (A to B) (kJ/mol)	ΔG (A to B) (kJ/mol)
C=C(O)CBr	CC(=O)CBr	-42.2	-46.2
C=C(O)CBr	CC(O)=CBr	-14.7	-14.6